Geometry and vibrations of CC#CC/C=C/F, C6H7F (computed, gas phase, Å, at the energy minimum):

14
C6H7F
C -1.50 -2.08 -1.24
C -0.75 -1.23 -0.32
C -0.14 -0.55 0.46
C 0.60 0.27 1.42
C 1.11 1.57 0.87
C 0.92 1.96 -0.39
F 1.40 3.14 -0.83
H -2.51 -2.24 -0.88
H -1.56 -1.62 -2.23
H -1.02 -3.05 -1.35
H 1.45 -0.30 1.81
H -0.04 0.48 2.28
H 1.66 2.22 1.53
H 0.39 1.41 -1.14

Frequencies (harmonic, cm-1): 13, 77, 128, 211, 228, 264, 331, 372, 442, 634, 754, 804, 937, 966, 1002, 1058, 1059, 1154, 1174, 1245, 1277, 1332, 1372, 1422, 1481, 1493, 1494, 1737, 2323, 3034, 3049, 3064, 3123, 3124, 3190, 3231
Zero-point energy: 69.5 kcal/mol
Entropy at 298.15 K (vibrations below 60 cm^-1 counted as 60): 375.6 J/(mol K)
Rotational constants (GHz): 5.165, 1.169, 0.964